**Computed vibrations (gas phase, harmonic)**

COc1nc(C(F)(F)F)cc(Oc2n[nH]c(C)n2)c1C#CC(C)=O, C14H11F3N4O3

Harmonic vibrations (cm^-1): 16, 28, 32, 33, 46, 59, 70, 84, 98, 107, 122, 129, 148, 154, 182, 191, 226, 229, 236, 268, 286, 309, 340, 365, 396, 409, 445, 489, 492, 521, 541, 545, 549, 582, 587, 592, 630, 658, 674, 686, 721, 727, 731, 769, 792, 826, 863, 884, 945, 990, 993, 1006, 1043, 1047, 1070, 1081, 1124, 1139, 1185, 1186, 1195, 1203, 1218, 1232, 1273, 1295, 1308, 1332, 1396, 1399, 1417, 1427, 1443, 1454, 1470, 1478, 1493, 1495, 1497, 1505, 1511, 1513, 1554, 1605, 1626, 1654, 1713, 2257, 3048, 3056, 3063, 3122, 3129, 3147, 3163, 3166, 3177, 3246, 3666
Zero-point energy: 643.7 kJ/mol
Entropy at 298.15 K (vibrations below 60 cm^-1 counted as 60): 672.2 J/(mol K)
Rotational constants (GHz): 0.424, 0.141, 0.114

N#Cc1nc2ccc(C3CC3)cc2[nH]1, C11H9N3

Harmonic vibrations (cm^-1): 46, 91, 113, 139, 185, 252, 268, 302, 388, 393, 446, 463, 482, 489, 569, 598, 646, 658, 703, 734, 774, 796, 830, 834, 845, 856, 913, 930, 972, 974, 1011, 1052, 1059, 1077, 1132, 1152, 1168, 1206, 1215, 1244, 1255, 1308, 1338, 1358, 1406, 1443, 1476, 1477, 1510, 1532, 1563, 1623, 1678, 2291, 3147, 3150, 3169, 3184, 3187, 3214, 3233, 3246, 3668
Zero-point energy: 469.3 kJ/mol
Entropy at 298.15 K (vibrations below 60 cm^-1 counted as 60): 433.9 J/(mol K)
Rotational constants (GHz): 2.931, 0.325, 0.299

CC(C)/C(=C/Cl)C1CC1, C8H13Cl

Harmonic vibrations (cm^-1): 53, 66, 147, 157, 193, 245, 261, 306, 309, 339, 402, 450, 515, 630, 715, 797, 817, 834, 851, 888, 931, 940, 957, 978, 1060, 1063, 1083, 1105, 1128, 1147, 1174, 1202, 1219, 1241, 1310, 1334, 1366, 1400, 1416, 1420, 1474, 1498, 1499, 1512, 1516, 1522, 1665, 3018, 3032, 3035, 3106, 3110, 3116, 3123, 3143, 3145, 3152, 3230, 3238, 3245
Zero-point energy: 501.4 kJ/mol
Entropy at 298.15 K (vibrations below 60 cm^-1 counted as 60): 416.5 J/(mol K)
Rotational constants (GHz): 1.596, 1.081, 0.725